Reaction energies, calculated (gas phase, 298.15 K, ±3 kJ/mol)

| reaction | type | ΔH (kJ/mol) | Gibbs energy of reaction (kJ/mol) |
| --- | --- | --- | --- |
| CCCNC(=O)NCF + ClCl -> CC(Cl)CNC(=O)NCF + Cl | chlorination of a saturated carbon | -138 | -135 |
| CCCNC(=O)NCF + O -> CCCN + O=C(O)NCF | hydrolysis of the C(=O)-N bond | 20 | 14 |
| CCCNC(=O)NCF + C -> CCC + CNC(=O)NCF | exchange of groups with methane | 20 | 13 |
| CCCNC(=O)NCF + ClCl -> O=C(NCF)NCCCCl + Cl | chlorination of a saturated carbon | -124 | -119 |
| CCCNC(=O)NCF + O -> CCCNC(=O)O + NCF | hydrolysis of the C(=O)-N bond | -2 | -9 |
| CCCNC(=O)NCN + O -> CCCNC(=O)O + NCN | hydrolysis of the C(=O)-N bond | 15 | 8 |
| CCCNC(=O)NCN + O -> CCCN + NCNC(=O)O | hydrolysis of the C(=O)-N bond | 16 | 8 |
| CCCNC(=O)NCN + ClCl -> CCCNC(=O)NC(N)Cl + Cl | chlorination of a saturated carbon | -133 | -133 |
| CCCNC(=O)NCN + ClCl -> NCNC(=O)NCCCCl + Cl | chlorination of a saturated carbon | -113 | -113 |
| CCCNC(=O)NCN + C -> CCC + CNC(=O)NCN | exchange of groups with methane | 19 | 10 |
| CCCNC(=O)NCN + C -> CC + CCNC(=O)NCN | exchange of groups with methane | 12 | 8 |
| CCCNC(=O)NCN(C)C + ClCl -> CCCNC(=O)NC(Cl)N(C)C + Cl | chlorination of a saturated carbon | -141 | -139 |
| CCCNC(=O)NCN(C)C + ClCl -> CCCNC(=O)NCN(C)CCl + Cl | chlorination of a saturated carbon | -133 | -133 |
| CCCNC(=O)NCN(C)C + O -> CCCNC(=O)O + CN(C)CN | hydrolysis of the C(=O)-N bond | 20 | 10 |
| CCCNC(=O)NCN(C)C + C -> CC + CCNC(=O)NCN(C)C | exchange of groups with methane | 11 | 6 |
| CCCNC(=O)NCN(C)C + O -> CCCN + CN(C)CNC(=O)O | hydrolysis of the C(=O)-N bond | 25 | 15 |
| CCCNC(=O)NCOC(C)=O + O -> CC(=O)O + CCCNC(=O)NCO | hydrolysis of the C(=O)-O bond | 11 | 4 |
| CCCNC(=O)NCOC(C)=O + C -> CC + CCNC(=O)NCOC(C)=O | exchange of groups with methane | 11 | 7 |
| CCCNC(=O)NCOC(C)=O + ClCl -> CC(=O)OCNC(=O)NCCCCl + Cl | chlorination of a saturated carbon | -113 | -113 |
| CCCNC(=O)NCOC(C)=O + O -> CC(=O)OCN + CCCNC(=O)O | hydrolysis of the C(=O)-N bond | 13 | 1 |
| CCCNC(=O)NCOC(C)=O + O -> CC(=O)OCNC(=O)O + CCCN | hydrolysis of the C(=O)-N bond | 20 | 13 |
| CCCNC(=O)NCOC(C)=O + ClCl -> CCC(Cl)NC(=O)NCOC(C)=O + Cl | chlorination of a saturated carbon | -126 | -122 |